# Geometry, calculated (gas phase, Å, at the energy minimum)

40
C15H16Cl2N4O3
C 1.15 -0.83 -0.17
O -1.55 -0.21 1.44
H 2.49 2.40 -2.07
C 0.72 -1.17 -2.88
H -1.90 -0.06 -0.59
N -3.70 0.16 0.37
C -0.09 1.24 2.61
C -0.78 3.15 0.90
C 0.30 -3.65 -2.59
H 1.82 -2.22 2.26
C 0.14 3.39 1.90
C -2.42 -0.43 0.29
N -1.37 1.97 0.73
H -0.64 -3.64 -3.13
H 0.61 4.36 2.02
H 0.80 -2.94 -0.03
H 1.07 -3.99 -3.28
C 0.62 -2.28 -2.06
H -2.50 -1.51 0.26
H -4.21 -0.15 1.19
H 1.99 3.40 -0.69
H 0.67 -1.55 4.24
H 1.10 0.92 -3.09
O 1.36 -0.55 1.14
C 0.85 -2.08 -0.69
Cl -1.23 4.42 -0.19
C 1.71 2.57 -1.32
C 0.99 -1.53 2.08
N 0.46 2.42 2.77
Cl 0.45 -1.34 -4.59
C -1.02 1.02 1.56
C 1.04 0.09 -2.40
H -3.65 1.17 0.36
O 1.59 1.45 -0.46
N 0.16 0.28 3.60
C 0.59 -0.89 3.38
C 1.27 0.28 -1.04
H 0.12 -2.10 1.74
H 0.23 -4.36 -1.77
H 0.76 2.79 -1.82
SMILES: COc1cc(Cl)c(C)cc1OC/C=N\c1ncc(Cl)nc1OCN

15
C4H5NO4S
H 1.97 1.74 0.15
C 0.21 0.42 -0.23
O 0.15 -1.26 -2.20
H 0.65 -3.24 -0.28
H -2.98 2.04 0.73
C -1.15 1.82 0.50
H -0.75 -2.25 0.25
C 0.33 -2.29 0.16
O 0.04 2.42 0.63
O -2.18 2.55 0.91
S 0.84 -1.04 -0.97
N -1.15 0.64 0.00
H 0.82 -2.13 1.12
C 0.93 1.49 0.15
O 2.26 -0.91 -0.93
SMILES: CS(=O)(=O)c1coc(O)n1

24
C7H12O4S
C 0.12 1.42 -1.34
C 0.48 4.04 1.21
C -0.46 0.05 -1.30
H -1.58 -2.21 1.52
H -0.39 2.06 -2.06
H -0.53 4.08 1.62
H -1.53 -0.02 -1.11
H 1.13 3.52 1.92
O -0.33 1.55 1.02
C 0.05 2.08 0.01
C 0.26 -1.07 -1.41
H 0.86 5.03 1.00
H 1.33 -1.02 -1.57
O 1.64 -3.01 0.39
C -0.50 -2.10 1.55
O -0.38 -4.45 0.43
S 0.22 -3.15 0.32
H 0.02 -3.15 -1.96
H -0.12 -2.48 2.50
H 1.17 1.39 -1.64
O 0.48 3.35 -0.05
H -0.20 -1.07 1.39
H -1.41 -2.42 -1.21
C -0.33 -2.43 -1.22
SMILES: COC(=O)C/C=C/CS(C)(=O)=O

24
C7H12O4S
H 0.01 1.43 1.42
O 0.58 1.54 -1.02
O 0.39 -1.63 3.09
H 2.58 1.59 -2.71
H -1.08 -0.51 -2.60
O 1.07 -1.02 0.79
C -2.14 -0.15 0.52
S 0.17 -0.87 1.90
C -0.76 -0.40 -1.57
H -2.91 0.41 1.03
O 1.46 -0.10 -2.28
H 1.10 1.04 2.79
H -0.45 -1.38 -1.22
C -1.49 -1.24 1.32
H 3.39 0.01 -2.83
H -1.34 -2.16 0.75
H -2.37 1.03 -1.16
C 0.13 0.85 2.32
H -0.67 1.02 3.04
C 2.70 0.61 -2.26
C 0.48 0.47 -1.57
H 3.04 0.73 -1.23
C -1.83 0.20 -0.73
H -2.06 -1.47 2.22
SMILES: COC(=O)C/C=C\CS(C)(=O)=O